# Computed tautomeric equilibria (isolated molecules, 298.15 K, machine-learned potential, ±0.02 eV)

| tautomer A | tautomer B | ΔH (A to B) (eV) | ΔG (A to B) (eV) |
| --- | --- | --- | --- |
| CN(C)CS(=O)(=O)NC=CO | CN(C)CS(=O)(=O)NCC=O | -0.319 | -0.278 |